Conformers (calculated, isolated molecules, atoms numbered as in the SMILES, hydrogens last, ±0.4 kJ/mol):

CN[C@H]1CC[C@@H]2CCNCO[C@H]2CC1:

| conformer | shape | relative energy (kJ/mol) |
| --- | --- | --- |
| 1 | C1-N2-C3-C4 161° | 0.0 |
| 2 | C1-N2-C3-C4 75° | 7.0 |
| 3 | C1-N2-C3-C4 66° | 9.3 |
| 4 | C1-N2-C3-C4 159° | 13.7 |
| 5 | C1-N2-C3-C4 64° | 14.6 |

CN[C@H]1CC[C@@H]2CCNCO[C@@H]2CC1:

| conformer | shape | relative energy (kJ/mol) |
| --- | --- | --- |
| 1 | C1-N2-C3-C4 156° | 0.0 |
| 2 | C1-N2-C3-C4 63° | 4.0 |
| 3 | C1-N2-C3-C4 168° | 5.6 |
| 4 | C1-N2-C3-C4 -74° | 7.8 |
| 5 | C1-N2-C3-C4 67° | 7.9 |

CN[C@H]1CC[C@@H]2CCOC[C@@H]2C1:

| conformer | shape | relative energy (kJ/mol) |
| --- | --- | --- |
| 1 | C1-N2-C3-C4 73°; N2 on C3 equatorial; C7 on C6 equatorial; C10 on C11 axial; C5 on C6 axial; C12 on C11 equatorial | 0.0 |
| 2 | C1-N2-C3-C4 171°; N2 on C3 equatorial; C7 on C6 equatorial; C10 on C11 axial; C5 on C6 axial; C12 on C11 equatorial | 2.7 |
| 3 | C1-N2-C3-C4 -62°; N2 on C3 equatorial; C7 on C6 equatorial; C10 on C11 axial; C5 on C6 axial; C12 on C11 equatorial | 8.5 |
| 4 | C1-N2-C3-C4 164° | 21.8 |
| 5 | C1-N2-C3-C4 64° | 23.3 |

CN[C@H]1CC[C@H]2CNCN[C@H]21:

| conformer | shape | relative energy (kJ/mol) |
| --- | --- | --- |
| 1 | C1-N2-C3-C4 165°; C5 on C6 axial; C3 on C11 equatorial | 0.0 |
| 2 | C1-N2-C3-C4 71°; C5 on C6 axial; C3 on C11 equatorial | 1.4 |
| 3 | C1-N2-C3-C4 180°; C5 on C6 axial; C3 on C11 equatorial | 11.3 |
| 4 | C1-N2-C3-C4 62°; C5 on C6 axial; C3 on C11 equatorial | 14.0 |
| 5 | C1-N2-C3-C4 166° | 20.6 |